**Calculated electron affinities of radicals (gas phase, 298.15 K, from a machine-learned potential, ±2 kJ/mol)**

| radical | anion | electron affinity (kJ/mol) |
| --- | --- | --- |
| [S]CCc1nnsc1Cl | [S-]CCc1nnsc1Cl | 228 |
| [S]COc1c[nH]nn1 | [S-]COc1c[nH]nn1 | 253 |
| SCOC1=C[N]N=N1 | SCOc1c[n-]nn1 | 312 |
| [S]CSc1nnsn1 | [S-]CSc1nnsn1 | 270 |
| [S]Cc1cc(Br)nnn1 | [S-]Cc1cc(Br)nnn1 | 280 |
| [S]c1[nH]c(C#Cc2cn[nH]c2)cc1CC1CCCC1 | [S-]c1[nH]c(C#Cc2cn[nH]c2)cc1CC1CCCC1 | 214 |
| SC1=C(CC2CCCC2)C=C(C#Cc2cn[nH]c2)[N]1 | Sc1[n-]c(C#Cc2cn[nH]c2)cc1CC1CCCC1 | 229 |
| Sc1[nH]c(C#CC2=C[N]N=C2)cc1CC1CCCC1 | Sc1[nH]c(C#Cc2cn[n-]c2)cc1CC1CCCC1 | 300 |
| [S]c1c[nH]nn1 | [S-]c1c[nH]nn1 | 228 |
| [S]c1ccc(Cl)c(Br)c1 | [S-]c1ccc(Cl)c(Br)c1 | 271 |
| [S]c1ccc2c(n1)NCC2 | [S-]c1ccc2c(n1)NCC2 | 227 |
| Sc1ccc2c(n1)[N]CC2 | Sc1ccc2c(n1)[N-]CC2 | 191 |